Relaxed molecules: calculated positions (Å); atoms in the order of the SMILES, hydrogens last

atom x y z
C1 3.022 -1.985 -0.597
O2 3.329 -1.233 0.561
C3 2.372 -0.382 1.015
C4 2.706 0.338 2.167
C5 1.788 1.216 2.712
C6 0.539 1.392 2.118
C7 0.207 0.690 0.964
C8 -1.108 0.911 0.350
C9 -1.466 0.563 -0.889
C10 -2.826 0.824 -1.449
C11 -3.434 -0.403 -2.077
O12 -2.845 -1.405 -2.380
O13 -4.754 -0.237 -2.300
C14 1.133 -0.211 0.416
H15 2.823 -1.333 -1.450
H16 2.162 -2.635 -0.430
H17 3.898 -2.590 -0.801
H18 3.676 0.180 2.615
H19 2.043 1.767 3.605
H20 -0.175 2.080 2.549
H21 -1.833 1.422 0.977
H22 -0.766 0.068 -1.549
H23 -2.786 1.576 -2.243
H24 -3.508 1.211 -0.693
H25 -5.058 -1.044 -2.734
H26 0.859 -0.784 -0.457

Bonds of each atom but hydrogen, with their lengths:
C1: O2 1.414, H15 1.092, H16 1.091, H17 1.084
O2: C1 1.414, C3 1.359
C3: O2 1.359, C4 1.399, C14 1.387
C4: C3 1.399, C5 1.382, H18 1.080
C5: C4 1.382, C6 1.394, H19 1.080
C6: C5 1.394, C7 1.391, H20 1.081
C7: C6 1.391, C8 1.468, C14 1.403
C8: C7 1.468, C9 1.336, H21 1.086
C9: C8 1.336, C10 1.494, H22 1.082
C10: C9 1.494, C11 1.507, H23 1.094, H24 1.089
C11: C10 1.507, O12 1.201, O13 1.349
O12: C11 1.201
O13: C11 1.349, H25 0.965
C14: C3 1.387, C7 1.403, H26 1.080

Double bonds: C8=C9, C11=O12
Aromatic bonds: C3:C4, C3:C14, C4:C5, C5:C6, C6:C7, C7:C14

SMILES: COc1cccc(/C=C/CC(=O)O)c1

atom x y z
C1 1.666 -2.143 -1.744
O2 1.149 -1.289 -0.746
C3 1.917 -1.352 0.428
C4 1.418 -0.444 1.500
C5 0.375 0.397 1.514
C6 -0.566 0.644 0.437
N7 -1.488 1.503 0.667
O8 -2.303 1.613 -0.492
C9 -3.280 2.526 -0.256
F10 -4.009 2.585 -1.359
F11 -2.798 3.734 0.001
F12 -4.066 2.182 0.756
H13 1.674 -3.183 -1.405
H14 1.020 -2.053 -2.611
H15 2.684 -1.854 -2.019
H16 1.927 -2.380 0.816
H17 2.963 -1.092 0.209
H18 2.016 -0.496 2.403
H19 0.192 0.969 2.414
H20 -0.489 0.130 -0.510

Bonds of each atom but hydrogen, with their lengths:
C1: O2 1.412, H13 1.094, H14 1.085, H15 1.093
O2: C1 1.412, C3 1.404
C3: O2 1.404, C4 1.491, H16 1.099, H17 1.100
C4: C3 1.491, C5 1.340, H18 1.084
C5: C4 1.340, C6 1.451, H19 1.082
C6: C5 1.451, N7 1.281, H20 1.080
N7: C6 1.281, O8 1.421
O8: N7 1.421, C9 1.358
C9: O8 1.358, F10 1.323, F11 1.326, F12 1.327
F10: C9 1.323
F11: C9 1.326
F12: C9 1.327

Double bonds: C4=C5, C6=N7

SMILES: COC/C=C\C=N\OC(F)(F)F